Conformers (calculated, isolated molecules, atoms numbered as in the SMILES, hydrogens last, from a machine-learned potential, ±0.1 kcal/mol):

COc1cc(F)cc(/C(CN)=N\O)c1C

conformer,shape,energy above the lowest (kcal/mol)
1,C1-O2-C3-C4 1°; C7-C8-C9-C10 66°; C8-C9-C10-N11 62°; C9-C10-N11-H23 58°; C9-N12-O13-H25 178°,0.00
2,C1-O2-C3-C4 -1°; C7-C8-C9-C10 -68°; C8-C9-C10-N11 177°; C9-C10-N11-H23 -59°; C9-N12-O13-H25 -178°,0.36
3,C1-O2-C3-C4 0°; C7-C8-C9-C10 -66°; C8-C9-C10-N11 -58°; C9-C10-N11-H23 66°; C9-N12-O13-H25 -179°,1.16
4,C1-O2-C3-C4 1°; C7-C8-C9-C10 101°; C8-C9-C10-N11 163°; C9-C10-N11-H23 41°; C9-N12-O13-H25 -178°,1.90

C=CC[C@H](O)CN(C)C

conformer,shape,energy above the lowest (kcal/mol)
1,C1-C2-C3-C4 -121°; C2-C3-C4-O5 -62°; C3-C4-O5-H16 -153°; C3-C4-C6-N7 169°; C4-C6-N7-C8 74°; hydrogen bond O5-H···N7 2.13 Å,0.00
2,C1-C2-C3-C4 -121°; C2-C3-C4-O5 -173°; C3-C4-O5-H16 -153°; C3-C4-C6-N7 168°; C4-C6-N7-C8 -163°; hydrogen bond O5-H···N7 2.12 Å,0.11
3,C1-C2-C3-C4 121°; C2-C3-C4-O5 -65°; C3-C4-O5-H16 -153°; C3-C4-C6-N7 169°; C4-C6-N7-C8 -164°; hydrogen bond O5-H···N7 2.13 Å,0.87
4,C1-C2-C3-C4 7°; C2-C3-C4-O5 -166°; C3-C4-O5-H16 -156°; C3-C4-C6-N7 170°; C4-C6-N7-C8 -162°; hydrogen bond O5-H···N7 2.14 Å,1.45
5,C1-C2-C3-C4 -109°; C2-C3-C4-O5 66°; C3-C4-O5-H16 -157°; C3-C4-C6-N7 173°; C4-C6-N7-C8 -162°; hydrogen bond O5-H···N7 2.16 Å,1.65